Calculated conformers (isolated molecules, atoms numbered as in the SMILES, hydrogens last, ±0.1 kcal/mol):

**CC(=O)N[C@H](Br)CCC=O**

| conformer | shape | relative energy (kcal/mol) |
| --- | --- | --- |
| 1 | C1-C2-N4-C5 180°; C2-N4-C5-Br6 -83°; N4-C5-C7-C8 77°; C5-C7-C8-C9 -69°; C7-C8-C9-O10 7°; hydrogen bond N4-H···O10 1.92 Å | 0.00 |
| 2 | C1-C2-N4-C5 173°; C2-N4-C5-Br6 -83°; N4-C5-C7-C8 -58°; C5-C7-C8-C9 86°; C7-C8-C9-O10 -2°; hydrogen bond N4-H···O10 2.22 Å | 0.06 |
| 3 | C1-C2-N4-C5 171°; C2-N4-C5-Br6 -82°; N4-C5-C7-C8 -178°; C5-C7-C8-C9 68°; C7-C8-C9-O10 3° | 1.74 |
| 4 | C1-C2-N4-C5 -15°; C2-N4-C5-Br6 -79°; N4-C5-C7-C8 -59°; C5-C7-C8-C9 -64°; C7-C8-C9-O10 1° | 2.23 |
| 5 | C1-C2-N4-C5 173°; C2-N4-C5-Br6 -137°; N4-C5-C7-C8 -63°; C5-C7-C8-C9 -67°; C7-C8-C9-O10 -14° | 2.29 |

**N=C/C=C\c1ccc(C(F)(F)F)cc1**

| conformer | shape | relative energy (kcal/mol) |
| --- | --- | --- |
| 1 | N1-C2-C3-C4 -173°; C3-C4-C5-C6 41°; C7-C8-C9-F10 -17° | 0.00 |
| 2 | N1-C2-C3-C4 -172°; C3-C4-C5-C6 40°; C7-C8-C9-F10 -166° | 0.02 |
| 3 | N1-C2-C3-C4 -37°; C3-C4-C5-C6 141°; C7-C8-C9-F10 -158° | 3.04 |

**O/C(=C/c1cccs1)Cc1ccc(Cl)cc1**

| conformer | shape | relative energy (kcal/mol) |
| --- | --- | --- |
| 1 | H17-O1-C2-C3 -3°; C2-C3-C4-C5 -41°; O1-C2-C9-C10 -82°; C2-C9-C10-C11 -133° | 0.00 |
| 2 | H17-O1-C2-C3 -4°; C2-C3-C4-C5 -51°; O1-C2-C9-C10 -81°; C2-C9-C10-C11 53° | 0.09 |
| 3 | H17-O1-C2-C3 3°; C2-C3-C4-C5 -62°; O1-C2-C9-C10 77°; C2-C9-C10-C11 -88° | 0.43 |
| 4 | H17-O1-C2-C3 161°; C2-C3-C4-C5 -45°; O1-C2-C9-C10 51°; C2-C9-C10-C11 -118° | 0.48 |